Calculated enthalpies of isomers of C6H5FO (gas phase, 298.15 K, machine-learned potential, ±0.18 kcal/mol)

{"isomer": "C#C[C@H](C=O)/C=C/F", "relative_enthalpy_kcal_per_mol": 0.0}
{"isomer": "C#C[C@H](C=O)/C=C\\F", "relative_enthalpy_kcal_per_mol": 0.2}